Calculated geometry and vibrations (gas phase, Å, at the energy minimum)

O=C(O[C@@H]1Cc2ocnc2S1)c1cocn1, C9H6N2O4S:

Frequencies (harmonic, cm-1): 29, 41, 58, 86, 114, 188, 196, 229, 245, 291, 349, 394, 454, 507, 544, 568, 617, 624, 660, 684, 689, 777, 797, 826, 833, 853, 869, 879, 925, 939, 978, 1021, 1035, 1070, 1088, 1109, 1141, 1179, 1201, 1240, 1252, 1264, 1270, 1315, 1335, 1352, 1383, 1412, 1485, 1515, 1558, 1621, 1654, 1780, 3050, 3119, 3138, 3289, 3290, 3310
Zero-point energy: 393.1 kJ/mol
Entropy at 298.15 K (vibrations below 60 cm^-1 counted as 60): 476.8 J/(mol K)
Rotational constants (GHz): 1.116, 0.254, 0.233

22
C9H6N2O4S
C -3.6195 -2.3607 -0.1908
H 0.1471 0.6435 -2.3170
N -2.5296 -2.9324 -0.5945
C 2.4959 1.4858 2.9643
H 4.4744 0.7741 0.6172
O 2.2887 0.2485 -1.3136
N 1.5681 1.2421 2.1082
H -1.8800 1.3693 -0.5987
H -4.4890 -2.8276 0.2343
H 2.3941 1.7895 3.9902
C -2.4395 -0.7138 -0.8442
C -1.8198 0.5460 -1.3075
C 3.5961 0.9574 1.2052
H -2.2341 0.8704 -2.2639
S -0.1851 -1.6661 -1.7421
C 1.6542 0.5230 -0.3256
O 0.3131 0.5330 -0.2665
O -3.6567 -1.0041 -0.3086
C -1.7668 -1.8607 -1.0177
C 2.2663 0.8959 0.9564
O 3.7615 1.3363 2.4961
C -0.3392 0.1507 -1.4812

O=C(O[C@@H]1Cc2scnc2CCS1)[C@@H]1CCC[C@@H](CCO)N1, C15H22N2O3S2:

Frequencies (harmonic, cm-1): 14, 18, 26, 29, 58, 78, 90, 94, 113, 144, 159, 191, 222, 224, 244, 268, 280, 302, 312, 317, 331, 362, 376, 399, 445, 459, 463, 489, 506, 538, 552, 565, 606, 643, 653, 660, 702, 718, 760, 762, 779, 806, 812, 824, 856, 877, 882, 885, 912, 922, 951, 957, 979, 983, 1012, 1021, 1044, 1050, 1074, 1084, 1088, 1098, 1111, 1136, 1148, 1162, 1182, 1192, 1217, 1224, 1229, 1241, 1244, 1259, 1264, 1301, 1308, 1315, 1320, 1324, 1348, 1350, 1362, 1369, 1377, 1384, 1392, 1393, 1400, 1410, 1418, 1422, 1458, 1469, 1475, 1479, 1480, 1491, 1500, 1506, 1509, 1520, 1590, 1786, 2920, 3023, 3026, 3030, 3031, 3034, 3043, 3047, 3061, 3074, 3079, 3081, 3083, 3091, 3097, 3103, 3111, 3113, 3127, 3229, 3538, 3855
Zero-point energy: 962.6 kJ/mol
Entropy at 298.15 K (vibrations below 60 cm^-1 counted as 60): 636.1 J/(mol K)
Rotational constants (GHz): 0.633, 0.088, 0.083

44
C15H22N2O3S2
C -4.8640 -1.6720 2.8115
H -2.8403 -0.3764 -0.5169
C 4.0297 3.1023 -4.6796
H -2.8281 -3.5112 2.2520
C -3.1292 -1.8227 0.9268
C 2.0747 1.0176 -2.0403
O -1.0374 0.8691 -1.4218
N 4.7662 3.1441 -3.6090
H -1.2005 -1.8126 3.0136
H 1.2732 0.5906 -2.6431
H -0.3488 -3.2347 2.4534
H 0.1222 -2.1481 0.2833
H 5.8091 1.8270 -1.3678
C -2.2662 -2.9424 1.5098
H -1.3894 0.2180 1.4332
C -1.1396 -0.4516 0.5919
S 2.5081 2.7675 0.1238
H -2.0155 -3.6270 0.6977
H 5.2157 3.4454 -1.0722
H 4.6400 2.1155 0.8410
C 1.4095 1.7777 -0.8988
C 4.0915 1.9149 -0.0777
H -4.4256 -2.5074 3.3646
O 0.7518 0.8061 -0.0547
H -3.0643 -0.5453 2.6866
H -3.9177 -2.2757 0.3206
C -0.9754 -2.4056 2.1232
H -5.6831 -2.8638 1.5016
N -2.3010 -1.0699 -0.0152
H -5.2864 -0.9866 3.5437
H 0.6615 -1.0876 1.5911
C 4.1761 2.4381 -2.5841
H 0.6533 2.4598 -1.2831
C -3.8050 -0.9509 1.9932
C -0.2129 -1.5386 1.1258
H -4.2785 -0.1013 1.4949
C 2.9761 1.8557 -2.8929
H 4.2940 3.5863 -5.6066
H 2.6255 0.1786 -1.6163
C -0.4937 0.4579 -0.4285
C 4.8962 2.4210 -1.2693
H 3.9204 0.8412 -0.1096
O -5.9646 -2.1159 2.0301
S 2.5726 2.2130 -4.5261